Proton affinities of COCOC(=O)CF, calculated (isolated molecules, 298.15 K, machine-learned potential, ±0.5 kcal/mol)

| ion formed | atom | proton affinity (kcal/mol) |
| --- | --- | --- |
| COCOC(=[OH+])CF | O | 196.6 |
| C[OH+]COC(=O)CF | O | 189.3 |